Enthalpies of isomers (calculated, isolated molecules, 298.15 K, ±1.5 kJ/mol)

C6H11NO2S

| isomer | enthalpy above the lowest of these (kJ/mol) |
| --- | --- |
| C=C(C)[C@@H](NSC)C(=O)O | 0.0 |
| C=CCOC(=O)[C@@H](N)SC | 10.1 |
| CS[C@@H](NC1CC1)C(=O)O | 14.7 |
| C=C[C@@H](N)C(=O)OCSC | 17.7 |
| N[C@@H](C(=O)OCS)C1CC1 | 26.9 |
| N[C@@H](S)C(=O)OCC1CC1 | 28.7 |

C9H14N2O3S

| isomer | enthalpy above the lowest of these (kJ/mol) |
| --- | --- |
| CCO[C@@H]1CC[C@](S)(Oc2conn2)C1 | 0.0 |
| CCO[C@@H]1CC[C@@](S)(Oc2conn2)C1 | 1.7 |